## Computed conformers of CC(=O)NC[P@@](C)c1c[nH]cn1 (isolated molecules, atoms numbered as in the SMILES, hydrogens last, machine-learned potential, ±0.4 kJ/mol)

conformer	shape	ΔE (kJ/mol)
1	C1-C2-N4-C5 -173°; C2-N4-C5-P6 109°; N4-C5-P6-C7 -45°; C5-P6-C8-C9 135°; hydrogen bond N4-H···N12 2.12 Å	0.0
2	C1-C2-N4-C5 -6°; C2-N4-C5-P6 153°; N4-C5-P6-C7 -47°; C5-P6-C8-C9 127°; hydrogen bond N4-H···N12 2.12 Å	18.3